**Calculated electron affinities of radicals (isolated molecules, 298.15 K, from a machine-learned potential, ±0.02 eV)**

radical: anion; electron affinity (eV)
C#CN(C)c1nnc([S])s1: C#CN(C)c1nnc([S-])s1; 2.886